## Electron affinities of radicals (calculated, isolated molecules, 298.15 K, ±0.4 kcal/mol)

| radical | anion | electron affinity (kcal/mol) |
| --- | --- | --- |
| O=C[CH]Br | O=C[CH-]Br | 51.5 |
| O=C[CH]C(=O)Br | O=C[CH-]C(=O)Br | 86.0 |